Reaction enthalpies from bond strengths (calculated, gas phase, 298.15 K, bond dissociation enthalpies in kcal/mol, machine-learned potential, ±0.5 kcal/mol):

C=CCSCC(C)(C)C + ammonia (N) → CC(C)(C)CSCN + ethylene (C=C); broken C-C in C=CCSCC(C)(C)C 93.9, N-H in ammonia (N) 107.2; formed C-N in CC(C)(C)CSCN 79.4, C-H in ethylene (C=C) 110.5; ΔH 201.1 - 189.9 = 11.2 kcal/mol

C=CCSCC1CC1 + hydrogen fluoride (F) → C=CCSCF + cyclopropane (C1CC1); broken C-C in C=CCSCC1CC1 91.6, F-H in hydrogen fluoride (F) 136.3; formed C-F in C=CCSCF 105.5, C-H in cyclopropane (C1CC1) 108.7; ΔH 227.9 - 214.2 = 13.7 kcal/mol